## Isomers (computed, isolated molecules, 298.15 K)

### C11H16FNO2 (±1 kJ/mol)

isomer: enthalpy above the lowest of these (kJ/mol)
CN(C)[C@@H](O)[C@@H](O)Cc1ccc(F)cc1: 0.0
CN(C)[C@@H](O)[C@H](O)Cc1ccc(F)cc1: 0.0

### C7H10F3NS (±2 kJ/mol)

FC(F)(F)[C@@]12CCN[C@@H]1CSC2: 0.0
C=C[C@@H](S/C=C\CN)C(F)(F)F: 149.8
C=C[C@@H](CN)S/C=C/C(F)(F)F: 137.9
FC(F)(F)[C@@]12CC[C@@H]1SCNC2: 81.6